## Computed isomers (isolated molecules, 298.15 K, from a machine-learned potential, ±0.9 kJ/mol)

### C4H8NO5P

isomer: enthalpy above the lowest of these (kJ/mol)
- CC(=O)N/C=C\OP(=O)(O)O: 0
- CC(=O)N/C=C/OP(=O)(O)O: 25

### C13H17BrFOP

- C[P@@](C[C@@H](CF)[C@@H]1CCO1)c1cccc(Br)c1: 0
- C[P@@](C[C@H](CF)[C@@H]1CCO1)c1cccc(Br)c1: 2
- C[P@@](C[C@@H](CF)[C@H]1CCO1)c1cccc(Br)c1: 3
- C[P@@](C[C@H](CF)[C@H]1CCO1)c1cccc(Br)c1: 6

### C5H8N2O

- CO[C@@H]1C[N@@]1CC#N: 0
- CO[C@@H]1C[N@]1CC#N: 6